**Geometry, calculated (isolated molecules, Å, at the energy minimum)**

**CCc1ccc(C(=O)O)cc1, C9H10O2**

21
CCc1ccc(C(=O)O)cc1 C9H10O2
O 3.40 0.55 -2.29
C 1.29 1.04 -0.47
H 3.64 -1.60 -2.94
H 1.89 1.88 -0.78
C -1.69 0.32 1.78
H -1.46 1.14 2.47
H 0.03 2.20 0.82
O 2.89 -1.63 -2.34
C 2.70 -0.36 -1.92
H -3.82 0.75 1.72
C -2.99 0.62 1.03
C 1.57 -0.23 -0.97
H -3.23 -0.19 0.35
C -0.53 0.12 0.84
H -0.83 -1.99 0.64
C 0.81 -1.32 -0.57
H 1.03 -2.30 -0.96
C 0.24 1.21 0.43
C -0.24 -1.14 0.33
H -2.88 1.53 0.44
H -1.82 -0.58 2.39

Rotational constants (GHz): 3.229, 0.561, 0.501

**FC(F)(F)Oc1nc(Oc2ccccc2)n[nH]1, C9H6F3N3O2**

23
FC(F)(F)Oc1nc(Oc2ccccc2)n[nH]1 C9H6F3N3O2
H 3.67 -3.75 -0.46
H -2.94 -0.05 -1.48
F -2.34 4.28 -0.14
H 2.87 -3.41 1.85
H 1.62 -0.18 -1.68
H 1.43 -1.44 2.39
H 3.05 -2.13 -2.23
F -3.22 3.39 1.61
C -0.48 0.57 0.18
C 1.79 -1.62 1.39
C 2.60 -2.71 1.08
C -2.26 1.51 -0.22
F -4.47 4.09 0.02
N -2.24 0.35 -0.88
C 1.90 -0.90 -0.92
C 2.70 -1.99 -1.22
C 1.45 -0.73 0.38
O -3.35 2.30 -0.33
C 3.05 -2.90 -0.22
O 0.72 0.40 0.75
N -1.17 1.70 0.47
N -1.06 -0.29 -0.62
C -3.32 3.52 0.30

Rotational constants (GHz): 1.803, 0.184, 0.179

**C#CC[C@@H](C#N)COC, C7H9NO**

18
C#CC[C@@H](C#N)COC C7H9NO
C 0.13 -2.34 0.29
C -1.54 -0.52 -1.38
H -1.37 -0.42 -3.64
N 0.46 -3.40 -0.04
H 2.36 1.99 1.10
H -1.89 0.38 0.48
C -1.62 -0.59 0.07
H -0.41 -1.02 1.80
H 1.02 3.16 1.10
O 0.44 1.23 0.92
C 1.40 2.24 0.66
H -2.39 -1.31 0.36
C -1.44 -0.47 -2.58
H 1.77 -0.35 0.85
C 0.84 -0.01 0.40
H 0.98 0.05 -0.69
H 1.53 2.38 -0.42
C -0.28 -1.00 0.71

Rotational constants (GHz): 1.976, 1.179, 0.878

**C=C[C@@H](F)N/C=C/CC(C)=O, C8H12FNO**

23
C=C[C@@H](F)N/C=C/CC(C)=O C8H12FNO
F -2.26 -0.85 0.12
H 0.90 -0.11 2.52
H -0.26 -0.88 -1.71
H 3.22 1.65 0.10
H 1.76 2.11 1.02
H -0.31 1.49 0.04
H -2.39 0.90 -0.82
H -3.65 -2.31 -1.13
H -4.05 -2.20 -2.94
C 1.49 0.44 -0.28
N -0.65 -0.02 -1.35
C -2.78 -0.71 -2.19
C -3.53 -1.80 -2.08
O 3.95 -0.08 1.76
C 2.84 0.41 1.78
C 2.34 1.27 0.63
C 0.18 0.68 -0.47
C 1.88 0.17 2.91
C -2.02 -0.10 -1.05
H 1.75 1.11 3.46
H 2.26 -0.59 3.58
H 1.97 -0.38 -0.80
H -2.67 -0.19 -3.13

Rotational constants (GHz): 2.849, 0.381, 0.359

**O=C(O[C@@H]1CN[C@@H]2CCCC[C@@H]21)c1cccnn1, C13H17N3O2**

35
O=C(O[C@@H]1CN[C@@H]2CCCC[C@@H]21)c1cccnn1 C13H17N3O2
H -1.49 0.66 0.79
H 0.15 0.59 2.61
H 2.31 -0.57 0.93
C 0.84 2.10 -1.55
H 2.62 2.65 -2.62
C 1.40 -2.07 -0.40
O 2.65 0.60 -1.19
H -2.77 -1.78 2.10
C -1.59 -2.06 0.32
C 1.33 -0.88 0.57
C -0.35 -2.53 1.08
C 0.42 -1.35 1.71
H -2.12 -2.93 -0.05
C 1.51 0.91 -0.92
H -2.36 0.66 2.31
C -0.44 -0.30 2.41
O 0.73 0.28 -0.06
H 1.22 -3.75 0.71
C 0.94 3.98 -2.97
H -0.97 4.99 -3.01
C 1.59 2.90 -2.41
H -0.72 -0.71 3.39
H -3.39 -0.93 0.70
N 0.61 -3.16 0.17
N -0.44 2.32 -1.25
H 1.10 -1.79 2.45
C -1.73 0.05 1.66
N -1.06 3.36 -1.79
H 1.43 4.66 -3.65
H 2.42 -2.39 -0.59
H 0.97 -1.76 -1.36
C -2.47 -1.20 1.22
H -0.66 -3.25 1.84
H -1.29 -1.47 -0.54
C -0.40 4.16 -2.62

Rotational constants (GHz): 0.801, 0.277, 0.231